## Computed electron affinities of radicals (gas phase, 298.15 K, machine-learned potential, ±1.9 kJ/mol)

radical: anion | electron affinity (kJ/mol)
[CH2]C(=O)CC(C)(C)O: [CH2-]C(=O)CC(C)(C)O | 230.2
CC(=O)[CH]C(C)(C)O: CC(=O)[CH-]C(C)(C)O | 213.7
CC(=O)CC(C)(C)[O]: CC(=O)CC(C)(C)[O-] | 241.5